Computed conformers (gas phase, atoms numbered as in the SMILES, hydrogens last, machine-learned potential, ±0.1 kcal/mol):

**CC(C)[C@H]1[C@H]([C@@H](C)c2cncnc2N)[C@@H](Cl)N[C@H]1Br**

conformer: shape | relative energy (kcal/mol)
- 1: C1-C2-C4-C5 -172°; C4-C5-C6-C7 -44°; C5-C6-C8-C9 -109°; N12-C13-N14-H35 11° | 0.00
- 2: C1-C2-C4-C5 50°; C4-C5-C6-C7 -61°; C5-C6-C8-C9 -105°; N12-C13-N14-H35 -15° | 0.88
- 3: C1-C2-C4-C5 70°; C4-C5-C6-C7 -38°; C5-C6-C8-C9 -123°; N12-C13-N14-H35 -169° | 1.05
- 4: C1-C2-C4-C5 63°; C4-C5-C6-C7 -38°; C5-C6-C8-C9 -118°; N12-C13-N14-H35 9° | 1.10
- 5: C1-C2-C4-C5 -26°; C4-C5-C6-C7 -180°; C5-C6-C8-C9 -26°; N12-C13-N14-H35 15° | 2.37

**CC[C@H]1C[C@H](OC(F)(F)F)O[C@@H]1OC**

- 1: C1-C2-C3-C4 177°; C4-C5-O6-C7 174°; C5-O6-C7-F8 70°; O11-C12-O13-C14 65° | 0.00
- 2: C1-C2-C3-C4 64°; C4-C5-O6-C7 173°; C5-O6-C7-F8 -52°; O11-C12-O13-C14 65° | 0.02
- 3: C1-C2-C3-C4 72°; C4-C5-O6-C7 160°; C5-O6-C7-F8 60°; O11-C12-O13-C14 61° | 0.35
- 4: C1-C2-C3-C4 178°; C4-C5-O6-C7 113°; C5-O6-C7-F8 62°; O11-C12-O13-C14 66° | 1.34